Isomers, calculated (isolated molecules, 298.15 K)

C6H7FO2 (±0.19 kcal/mol):

isomer: enthalpy above the lowest of these (kcal/mol)
C=C[C@@H](C=O)O/C=C\F: 0.0
C=C[C@@H](C=O)O/C=C/F: 0.3

C5H10O2Si (±0.18 kcal/mol):

C=CO[C@@H](O)/C=C/[SiH3]: 0.0
C=CO[C@@H](O)/C=C\[SiH3]: 0.8

C11H20N2 (±0.2 kcal/mol):

C1C[C@@H]2CCN[C@@H]3CCN[C@@H]3[C@H]2C1: 0.0
C1C[C@@H]2CCN[C@@H]3CCN[C@H]3[C@@H]2C1: 0.6
C1C[C@@H]2CCN[C@@H]3CCN[C@@H]3[C@@H]2C1: 4.5
C1C[C@@H]2CCN[C@@H]3CCN[C@H]3[C@H]2C1: 5.6

C9H11NO3 (±0.6 kcal/mol):

COC(=O)c1cccc(OCN)c1: 0.0
COc1cccc(OCC(N)=O)c1: 5.2

C7H13FO (±0.19 kcal/mol):

OC[C@H]1CC[C@@H](F)CC1: 0.0
OC[C@H]1CC[C@H](F)CC1: 0.1

C6H7BN2O4 (±0.6 kcal/mol):

N#CC[C@@H]1C(=O)NC(=O)[C@H]1B(O)O: 0.0
NC(=O)OB(O)c1cnccc1O: 0.9
NC(=O)c1ccc(O)nc1B(O)O: 1.8
COC(=O)c1ccnc(B(O)O)n1: 24.2

C13H16N4O2 (±0.3 kcal/mol):

C[C@@H]1CCc2c(C(N)=O)cn(/C=N/OC#N)c2CC1: 0.0
C[C@@H]1CCc2c(C(N)=O)cn(/C=N\OC#N)c2CC1: 1.8

C7H11F (±0.4 kcal/mol):

CC/C=C/C=C/CF: 0.0
F[C@@H]1C[C@H]1C1CCC1: 17.5